Calculated positions (pm) and forces (nN, ±0.014), distorted molecules. Atoms in the order of the SMILES, hydrogens last

C=C/C=C(/C(=O)COC)c1ccccc1

Energy above the relaxed shape: 369 zJ

29
positions, forces
C 42.3 44.9 -364.8 1.952 1.525 -1.284
C 61.8 28.9 -233.9 8.753 3.323 -0.298
C -25.9 -32.9 -152.0 -3.487 -2.062 10.142
C -13.8 -42.8 -5.5 -1.073 -3.654 -6.353
C -111.6 -135.4 61.9 4.433 0.976 2.655
O -79.3 -184.4 172.6 -1.904 0.932 -3.233
C -238.9 -167.9 -4.7 -6.773 4.074 5.705
O -315.3 -54.3 -64.7 2.736 -3.709 0.624
C -347.5 39.3 32.6 -0.963 3.770 -2.521
C 108.8 -7.8 64.6 -1.349 6.248 -0.705
C 127.5 138.2 60.8 1.274 -2.035 0.699
C 233.1 193.8 132.1 -1.504 -7.336 -0.103
C 316.4 106.2 205.5 4.070 3.429 2.482
C 299.3 -30.4 211.4 -6.047 4.238 -5.336
C 192.8 -87.5 137.4 0.428 -0.062 0.966
H 112.9 95.0 -433.7 -0.723 -0.726 1.135
H -48.9 12.4 -404.5 -1.924 -0.676 -1.185
H 166.4 64.0 -184.5 -4.139 -1.201 -2.035
H -118.8 -71.6 -189.6 -0.334 0.066 -0.596
H -307.4 -208.5 80.2 1.823 0.740 -2.097
H -234.6 -239.3 -75.0 0.804 -3.885 -4.258
H -413.4 3.6 108.8 -0.450 -0.928 1.069
H -257.6 86.4 75.2 -0.533 -0.085 0.046
H -406.9 115.9 -28.2 1.414 -1.029 1.818
H 62.5 204.0 0.8 0.320 -1.052 0.620
H 247.4 292.5 127.8 1.237 5.740 0.146
H 407.9 157.6 264.0 -3.469 -2.207 -2.149
H 361.7 -93.3 252.5 5.182 -4.419 4.020
H 172.5 -193.6 141.6 0.246 0.005 0.025

Bond to hydrogen, length, relaxed length, force on H away from its neighbour:
C1–H16 110.6 108.0 -1.497
C1–H17 104.6 108.1 2.336
C2–H18 120.9 108.2 -4.762
C3–H19 107.4 108.3 0.474
C7–H20 116.4 109.4 -2.860
C7–H21 100.3 109.0 5.785
C9–H22 106.9 109.4 1.350
C9–H23 110.1 109.3 -0.454
C9–H24 114.4 108.6 -2.389
C11–H25 110.2 108.3 -1.154
C12–H26 99.8 108.1 5.846
C13–H27 120.2 108.2 -4.632
C14–H28 97.7 108.1 7.848
C15–H29 108.1 108.0 -0.050

O=N[C@@H](C[SiH3])B(O)O

Energy above the relaxed shape: 961 zJ

16
positions, forces
O 57.8 -28.6 310.4 3.219 3.410 -4.449
N 105.5 36.4 210.6 -6.719 -3.984 2.503
C 0.7 11.4 87.0 4.471 0.537 -1.694
C 20.6 125.9 -29.8 5.669 -8.394 1.447
Si -83.6 119.4 -182.7 -13.402 9.949 26.956
B 42.3 -141.9 38.6 -2.689 -1.793 -8.422
O 46.2 -263.8 108.4 1.776 -0.644 -15.941
O 32.5 -152.1 -119.7 0.593 -1.554 6.447
H -103.3 3.6 116.7 -0.043 0.350 1.179
H 136.3 124.7 -38.6 -2.098 -1.461 -1.674
H 33.8 215.9 10.9 -2.057 6.378 3.443
H -216.1 60.8 -115.8 1.856 0.388 -2.031
H -40.1 82.4 -275.6 10.989 -10.389 -24.254
H -111.0 263.5 -189.1 -0.406 0.408 -0.955
H 38.4 -230.0 184.5 -1.470 4.527 16.495
H 26.7 -247.7 -146.7 0.309 2.269 0.947

Bond to hydrogen, length, relaxed length, force on H away from its neighbour:
C3–H9 108.4 109.7 0.339
C4–H10 116.0 109.2 -1.950
C4–H11 99.7 109.3 6.894
Si5–H12 159.6 147.8 -2.535
Si5–H13 109.0 147.2 28.571
Si5–H14 146.8 147.8 0.518
O7–H15 83.6 96.2 16.976
O8–H16 99.5 96.0 -2.455

NC(=O)[C@@H](C=O)CCF

Energy above the relaxed shape: 232 zJ

17
positions, forces
N -20.8 -21.7 239.3 2.760 -7.861 2.671
C -18.2 52.1 132.8 -4.943 5.864 -0.679
O -91.4 152.7 124.6 0.990 -0.712 0.049
C 68.4 22.2 22.1 4.332 -2.450 -4.363
C 102.6 -130.0 2.3 2.135 11.635 -11.941
O 99.4 -203.2 86.1 -0.501 -11.689 10.953
C 22.6 79.9 -114.6 1.590 0.883 3.624
C -106.4 20.0 -151.2 -4.448 9.032 -4.276
F -102.7 -106.9 -176.1 0.719 -6.230 -0.236
H -87.6 -7.9 310.8 -1.016 1.019 0.482
H 15.7 -122.3 231.4 -0.843 3.715 0.257
H 169.3 64.0 45.5 -0.831 -0.315 -0.170
H 148.5 -153.2 -102.6 -1.192 0.322 1.859
H 19.1 188.6 -98.8 -0.861 -0.629 -0.620
H 96.2 61.8 -191.1 0.650 -0.462 -0.310
H -134.5 73.3 -254.9 0.297 -1.512 3.271
H -188.4 46.6 -80.2 1.164 -0.611 -0.571

Bond to hydrogen, length, relaxed length, force on H away from its neighbour:
N1–H10 98.8 100.4 1.178
N1–H11 107.3 100.8 -3.788
C4–H12 111.7 109.8 -0.904
C5–H13 116.8 110.1 -2.201
C7–H14 109.9 108.9 -0.684
C7–H15 107.7 109.1 0.742
C8–H16 119.9 108.8 -3.570
C8–H17 111.7 108.7 -1.363

NC[C@@H](CC=O)[N+](=O)[O-]

Energy above the relaxed shape: 153 zJ

17
positions, forces
N 109.6 76.0 142.8 -0.796 -4.749 0.102
C -9.3 105.5 77.2 -3.826 -0.136 -3.182
C -65.1 -17.9 -2.0 -1.621 5.493 -0.425
C 35.3 -77.6 -92.5 0.203 -2.549 -2.683
C 58.4 0.1 -220.6 -4.914 6.535 2.670
O -4.7 109.0 -244.8 3.843 -6.403 0.481
N -113.5 -119.7 91.3 -3.365 -1.844 1.307
O -165.9 -220.4 38.1 1.502 1.845 1.911
O -113.5 -94.5 213.8 0.298 -1.176 -2.738
H 85.7 26.4 226.9 0.448 -0.200 0.524
H 160.7 152.4 164.7 3.009 4.465 1.261
H -89.7 150.7 134.5 -0.478 -0.729 1.154
H -3.4 180.5 0.1 1.533 0.345 -0.809
H -156.5 26.6 -65.1 2.833 -2.331 2.291
H 132.6 -101.2 -46.0 -0.666 0.550 0.004
H -6.3 -176.9 -125.9 0.747 1.112 0.277
H 136.3 -40.8 -279.1 1.250 -0.228 -2.142

Bond to hydrogen, length, relaxed length, force on H away from its neighbour:
N1–H10 100.5 101.1 0.431
N1–H11 94.5 100.8 5.530
C2–H12 108.6 109.2 0.659
C2–H13 107.7 108.8 0.903
C3–H14 119.6 108.9 -4.239
C4–H15 110.4 109.1 -0.703
C4–H16 112.7 109.1 -1.337
C5–H17 105.7 110.3 2.196

OCC/C(CB(O)O)=N/O

Energy above the relaxed shape: 1406 zJ

20
positions, forces
O 28.7 23.1 -226.9 7.570 -7.285 -7.145
C -93.2 63.8 -184.9 4.502 -2.078 11.173
C -66.0 162.2 -51.3 -14.222 -19.077 1.180
C -3.4 72.5 56.8 16.088 33.053 -14.645
C -45.2 -13.1 128.4 -10.129 -23.214 3.862
B 53.5 -159.6 86.2 -8.385 -2.998 7.555
O 6.7 -271.3 175.8 8.060 -0.070 -4.438
O 105.6 -187.8 -27.5 2.386 0.247 -2.596
N 112.3 159.6 83.3 -5.202 -9.086 0.924
O 170.0 80.9 194.5 1.481 2.551 -0.461
H 25.8 -68.2 -309.6 -0.448 6.826 6.026
H -130.0 -28.7 -150.8 -3.743 -0.812 1.125
H -133.2 105.9 -259.6 -6.679 5.443 -7.991
H -24.7 239.6 -75.4 8.276 13.217 -3.706
H -176.3 183.6 -21.7 2.677 -0.136 -0.404
H -147.5 -42.0 94.3 0.725 -0.579 0.153
H -45.2 -38.1 222.3 1.156 0.226 9.023
H 83.5 -344.5 150.5 -5.107 3.757 1.803
H 104.0 -103.9 -73.8 0.781 0.823 -2.090
H 246.0 138.4 209.4 0.213 -0.808 0.648

Bond to hydrogen, length, relaxed length, force on H away from its neighbour:
O1–H11 123.2 95.9 -9.092
C2–H12 105.2 109.3 2.387
C2–H13 94.6 109.2 11.554
C3–H14 91.0 108.9 15.983
C3–H15 116.2 109.3 -2.669
C5–H16 111.6 109.3 -0.561
C5–H17 97.2 109.0 8.661
O7–H18 109.1 96.0 -6.536
O8–H19 95.8 96.8 1.717
O10–H20 96.5 95.9 -0.214

COC(=O)/C=C\P(=O)(OC)OC

Energy above the relaxed shape: 681 zJ

23
positions, forces
C -101.1 84.0 396.2 6.242 11.388 3.597
O -151.8 12.9 305.2 -6.976 -6.937 -11.305
C -102.6 18.8 174.6 -8.768 -6.670 3.825
O -7.4 70.0 141.0 9.292 6.287 -1.791
C -180.5 -66.5 80.5 1.725 0.112 -0.554
C -123.3 -106.4 -36.1 -3.682 0.436 0.775
P 38.3 -65.1 -101.6 0.523 -5.169 0.751
O 152.1 -128.2 -15.9 -4.669 4.314 -4.865
O 31.0 92.4 -150.6 -0.343 -7.512 1.347
C 131.4 155.1 -82.9 1.365 14.052 -7.419
O 5.9 -145.3 -243.2 -1.499 1.725 4.057
C 108.3 -156.0 -331.2 -3.996 4.523 -11.856
H -0.7 50.3 405.9 1.782 0.080 2.315
H -85.1 199.6 355.0 -0.726 -3.747 1.938
H -163.1 89.6 483.5 0.045 -0.406 0.778
H -278.3 -94.0 111.5 -1.009 -0.589 -0.077
H -193.3 -162.5 -103.7 1.847 0.670 0.923
H 83.9 246.1 -36.5 1.274 -1.651 0.056
H 200.2 212.9 -180.9 -2.373 -2.598 4.655
H 199.5 111.6 -23.3 2.755 -3.664 3.191
H 132.6 -51.2 -388.4 -1.310 -3.023 2.079
H 193.1 -173.1 -286.6 7.409 -3.093 3.431
H 79.9 -222.3 -426.4 1.088 1.471 4.147

Bond to hydrogen, length, relaxed length, force on H away from its neighbour:
C1–H13 106.3 108.7 1.868
C1–H14 123.8 108.6 -4.239
C1–H15 107.2 108.4 0.586
C5–H16 106.2 108.2 1.059
C6–H17 112.3 108.3 -2.041
C10–H18 112.7 108.5 -1.848
C10–H19 133.0 108.7 -5.788
C10–H20 100.4 108.6 5.350
C12–H21 121.8 108.9 -3.837
C12–H22 97.3 108.9 8.571
C12–H23 119.4 108.5 -4.381